Acidities, calculated (gas phase, 298.15 K, ±0.6 kcal/mol)

**c1ccc2[nH]c(C3CC3)cc2c1**

| ion formed | atom | deprotonation enthalpy (kcal/mol) |
| --- | --- | --- |
| c1ccc2[n-]c(C3CC3)cc2c1 | N | 346.8 |

**C#Cc1ccc2cccc(C#C)c2c1**

| ion formed | atom | deprotonation enthalpy (kcal/mol) |
| --- | --- | --- |
| [C-]#Cc1cccc2ccc(C#C)cc12 | C | 365.5 |
| [C-]#Cc1ccc2cccc(C#C)c2c1 | C | 367.4 |

**C#Cc1ccc2cccc(C(=O)OC)c2c1**

| ion formed | atom | deprotonation enthalpy (kcal/mol) |
| --- | --- | --- |
| [C-]#Cc1ccc2cccc(C(=O)OC)c2c1 | C | 367.2 |

**C#Cc1ccc2cccc(C(C)=O)c2c1**

| ion formed | atom | deprotonation enthalpy (kcal/mol) |
| --- | --- | --- |
| C#Cc1ccc2cccc(C([CH2-])=O)c2c1 | C | 358.2 |
| [C-]#Cc1ccc2cccc(C(C)=O)c2c1 | C | 365.6 |

**C#Cc1ccc2cccc(C(C)C)c2c1**

| ion formed | atom | deprotonation enthalpy (kcal/mol) |
| --- | --- | --- |
| [C-]#Cc1ccc2cccc(C(C)C)c2c1 | C | 368.5 |

**C#Cc1ccc2cccc(C=C)c2c1**

| ion formed | atom | deprotonation enthalpy (kcal/mol) |
| --- | --- | --- |
| [C-]#Cc1ccc2cccc(C=C)c2c1 | C | 367.8 |

**C#Cc1ccc2cccc(CN)c2c1**

| ion formed | atom | deprotonation enthalpy (kcal/mol) |
| --- | --- | --- |
| [C-]#Cc1ccc2cccc(CN)c2c1 | C | 366.9 |
| C#Cc1ccc2cccc(C[NH-])c2c1 | N | 385.3 |

**C#Cc1ccc2cccc(N(C)C)c2c1**

| ion formed | atom | deprotonation enthalpy (kcal/mol) |
| --- | --- | --- |
| [C-]#Cc1ccc2cccc(N(C)C)c2c1 | C | 369.6 |

**C#Cc1ccc2cccc(N)c2c1**

| ion formed | atom | deprotonation enthalpy (kcal/mol) |
| --- | --- | --- |
| C#Cc1ccc2cccc([NH-])c2c1 | N | 354.7 |
| [C-]#Cc1ccc2cccc(N)c2c1 | C | 368.8 |